Bond dissociation enthalpies, computed (gas phase, 298.15 K, machine-learned potential, ±0.5 kcal/mol)

C=CCCOCOC[SiH3]

| bond | radicals formed | bond dissociation enthalpy (kcal/mol) |
| --- | --- | --- |
| C-C | [CH]=C + [CH2]COCOC[SiH3] | 101.1 |
| C-C | [CH2]C=C + [CH2]OCOC[SiH3] | 73.1 |
| C-O | [CH2]CC=C + [O]COC[SiH3] | 85.9 |
| C-O | C=CCC[O] + [CH2]OC[SiH3] | 89.5 |
| C-O | [CH2]OCCC=C + [O]C[SiH3] | 81.9 |
| C-O | C=CCCOC[O] + [CH2][SiH3] | 78.6 |
| C-Si | [CH2]OCOCCC=C + [SiH3] | 79.9 |
| C-H | [CH]=CCCOCOC[SiH3] + [H] | 110.9 |
| C-H | C=[C]CCOCOC[SiH3] + [H] | 108.0 |
| C-H | C=C[CH]COCOC[SiH3] + [H] | 86.3 |
| C-H | C=CC[CH]OCOC[SiH3] + [H] | 96.5 |
| C-H | C=CCCO[CH]OC[SiH3] + [H] | 97.7 |
| C-H | C=CCCOCO[CH][SiH3] + [H] | 91.1 |
| Si-H | C=CCCOCOC[SiH2] + [H] | 92.7 |

C=CCCOCOCc1ccccc1

| bond | radicals formed | bond dissociation enthalpy (kcal/mol) |
| --- | --- | --- |
| C-C | [CH]=C + [CH2]COCOCc1ccccc1 | 101.4 |
| C-C | [CH2]C=C + [CH2]OCOCc1ccccc1 | 73.0 |
| C-O | [CH2]CC=C + [O]COCc1ccccc1 | 85.6 |
| C-O | C=CCC[O] + [CH2]OCc1ccccc1 | 89.6 |
| C-O | [CH2]OCCC=C + [O]Cc1ccccc1 | 89.2 |
| C-O | C=CCCOC[O] + [CH2]c1ccccc1 | 72.7 |
| C-C | [CH2]OCOCCC=C + [c]1ccccc1 | 100.2 |
| C-H | [CH]=CCCOCOCc1ccccc1 + [H] | 111.3 |
| C-H | C=[C]CCOCOCc1ccccc1 + [H] | 107.5 |
| C-H | C=C[CH]COCOCc1ccccc1 + [H] | 86.4 |
| C-H | C=CC[CH]OCOCc1ccccc1 + [H] | 96.0 |
| C-H | C=CCCO[CH]OCc1ccccc1 + [H] | 96.8 |
| C-H | C=CCCOCO[CH]c1ccccc1 + [H] | 84.5 |
| C-H | C=CCCOCOCc1[c]cccc1 + [H] | 113.1 |
| C-H | C=CCCOCOCc1c[c]ccc1 + [H] | 112.7 |
| C-H | C=CCCOCOCc1cc[c]cc1 + [H] | 112.5 |

C=CCOCOCC(F)F

| bond | radicals formed | bond dissociation enthalpy (kcal/mol) |
| --- | --- | --- |
| C-C | [CH]=C + [CH2]OCOCC(F)F | 97.9 |
| C-O | [CH2]C=C + [O]COCC(F)F | 70.1 |
| C-O | C=CC[O] + [CH2]OCC(F)F | 90.0 |
| C-O | [CH2]OCC=C + [O]CC(F)F | 89.8 |
| C-O | C=CCOC[O] + [CH2]C(F)F | 85.1 |
| C-C | [CH2]OCOCC=C + F[CH]F | 91.4 |
| C-F | C=CCOCOC[CH]F + [F] | 120.6 |
| C-H | [CH]=CCOCOCC(F)F + [H] | 111.3 |
| C-H | C=[C]COCOCC(F)F + [H] | 109.5 |
| C-H | C=C[CH]OCOCC(F)F + [H] | 81.3 |
| C-H | C=CCO[CH]OCC(F)F + [H] | 97.9 |
| C-H | C=CCOCO[CH]C(F)F + [H] | 96.0 |
| C-H | C=CCOCOC[C](F)F + [H] | 102.3 |